Reaction energies, computed (isolated molecules, 298.15 K, ±0.7 kcal/mol)

| reaction | reaction enthalpy (kcal/mol) | Gibbs energy of reaction (kcal/mol) |
| --- | --- | --- |
| N#Cc1c[nH]c(S)n1 + chlorine (ClCl) = N#Cc1nc(S)[nH]c1Cl + hydrogen chloride (Cl) | -24.5 | -24.1 |
| N#Cc1nc(-c2ccccc2)c[nH]1 + chlorine (ClCl) = N#Cc1nc(-c2ccccc2Cl)c[nH]1 + hydrogen chloride (Cl) | -28.4 | -27.5 |